## Reaction enthalpies from bond strengths, calculated (gas phase, 298.15 K, bond dissociation enthalpies in kJ/mol, ±2 kJ/mol)

CC(C)(C)CC=CCN + ammonia, N -> methylamine, CN + CC(C)CC=CCN: ΔH 55.5 kJ/mol
  broken: C-C in CC(C)(C)CC=CCN 366.3, N-H in ammonia, N 448.6
  formed: C-N in methylamine, CN 352.4, C-H in CC(C)CC=CCN 407.0